Calculated geometry and vibrations (gas phase, Å, at the energy minimum):

**C=C(C)C(=C)CO/C=C\C(F)F, C9H12F2O**

Vibrational wavenumbers, cm⁻¹: 12, 27, 39, 67, 93, 145, 221, 236, 254, 304, 332, 390, 417, 442, 463, 510, 547, 575, 629, 681, 733, 753, 771, 790, 924, 931, 939, 950, 960, 989, 1020, 1047, 1070, 1076, 1108, 1127, 1174, 1215, 1251, 1315, 1370, 1379, 1381, 1401, 1423, 1443, 1459, 1476, 1492, 1506, 1516, 1650, 1688, 1727, 3038, 3043, 3101, 3122, 3135, 3136, 3155, 3157, 3159, 3224, 3247, 3250
Zero-point energy: 121.8 kcal/mol
Entropy at 298.15 K (vibrations below 60 cm^-1 counted as 60): 473.2 J/(mol K)
Rotational constants (GHz): 1.467, 0.481, 0.427

24
C=C(C)C(=C)CO/C=C\C(F)F C9H12F2O
C 1.242 -1.196 -0.396
H -1.145 -1.350 -1.298
C -0.211 0.533 -1.609
H -2.148 -0.072 -2.170
F -2.052 -1.919 3.481
H -0.136 0.075 3.596
H 3.033 0.749 -0.450
H 0.375 2.134 -2.923
C -0.379 -0.476 2.701
H 1.027 -1.969 -1.129
H 2.047 2.035 -1.327
C -1.769 -0.962 2.549
H -0.237 2.667 -1.362
C 0.564 -0.697 1.785
H -1.978 -1.377 1.567
H -1.356 2.055 -2.583
C 2.102 1.038 -0.916
F -2.646 0.057 2.778
C -1.217 -0.350 -1.697
H 1.570 -0.306 1.895
H 2.269 -1.323 -0.045
C -0.367 1.925 -2.151
C 1.073 0.179 -0.981
O 0.338 -1.451 0.684

**CCC(=O)/C=C/Cl, C5H7ClO**

Vibrational wavenumbers, cm⁻¹: 54, 105, 126, 181, 217, 274, 304, 422, 541, 659, 784, 823, 848, 916, 971, 1016, 1062, 1093, 1146, 1255, 1285, 1314, 1392, 1424, 1462, 1501, 1508, 1642, 1756, 3026, 3057, 3060, 3136, 3138, 3195, 3219
Zero-point energy: 68.5 kcal/mol
Entropy at 298.15 K (vibrations below 60 cm^-1 counted as 60): 376.3 J/(mol K)
Rotational constants (GHz): 8.861, 0.787, 0.729

14
CCC(=O)/C=C/Cl C5H7ClO
Cl 2.649 -0.341 3.288
H 0.906 -1.662 2.350
H -1.177 -0.764 -2.272
C -0.015 -0.340 0.227
C 1.409 -0.724 2.169
C 1.079 0.068 1.150
H 0.580 0.841 -1.421
O -0.603 -1.394 0.353
H -0.600 1.593 -0.387
H 1.590 1.006 0.982
H -2.366 -0.011 -1.227
C -0.344 0.645 -0.869
C -1.452 0.170 -1.788
H -1.656 0.914 -2.556

**C=C(/C=C\S)S(C)(=O)=O, C5H8O2S2**

Vibrational wavenumbers, cm⁻¹: 36, 60, 146, 172, 188, 209, 247, 302, 322, 353, 427, 447, 476, 544, 616, 688, 716, 770, 778, 811, 956, 964, 975, 975, 980, 1004, 1156, 1212, 1220, 1350, 1368, 1388, 1441, 1458, 1463, 1633, 1663, 2715, 3061, 3154, 3168, 3177, 3181, 3204, 3254
Zero-point energy: 77.8 kcal/mol
Entropy at 298.15 K (vibrations below 60 cm^-1 counted as 60): 421.7 J/(mol K)
Rotational constants (GHz): 2.540, 0.661, 0.624

17
C=C(/C=C\S)S(C)(=O)=O C5H8O2S2
C -1.284 0.130 0.249
O 1.561 -0.830 -2.263
C 1.539 1.389 -0.915
H 0.846 2.046 -0.397
S -0.763 -0.744 2.806
C -1.574 0.180 1.559
H -1.230 -0.019 3.826
S 0.626 0.102 -1.709
H -2.375 0.819 1.899
H 0.983 -2.378 -0.538
C -0.223 -0.673 -0.354
H 2.252 0.943 -0.227
H -0.354 -2.463 0.752
O -0.367 0.718 -2.542
H 2.052 1.926 -1.709
C 0.164 -1.906 -0.015
H -1.852 0.761 -0.422

**C=Cc1ccc2cc(C#N)oc2c1, C11H7NO**

Vibrational wavenumbers, cm⁻¹: 30, 83, 118, 162, 216, 252, 310, 352, 394, 425, 474, 494, 554, 563, 597, 649, 654, 712, 759, 763, 822, 844, 852, 888, 928, 946, 972, 982, 1016, 1041, 1139, 1151, 1176, 1230, 1294, 1306, 1327, 1346, 1380, 1447, 1472, 1524, 1591, 1629, 1667, 1682, 2285, 3156, 3164, 3196, 3206, 3212, 3250, 3269
Zero-point energy: 92.8 kcal/mol
Entropy at 298.15 K (vibrations below 60 cm^-1 counted as 60): 419.8 J/(mol K)
Rotational constants (GHz): 3.133, 0.407, 0.360

20
C=Cc1ccc2cc(C#N)oc2c1 C11H7NO
H 0.632 -1.008 -2.455
C 2.628 -2.864 2.318
H -0.677 1.004 1.932
N 3.250 -3.526 3.038
C -0.920 1.066 -0.216
C 1.878 -2.071 1.413
C -2.467 2.785 -1.185
H -2.312 2.474 -2.208
C 0.488 -0.483 0.895
C 0.353 -0.577 -1.505
C -0.533 0.478 -1.444
C -0.400 0.576 0.979
C 0.881 -1.074 -0.305
H -0.943 0.868 -2.364
H 2.322 -2.804 -0.579
O 1.093 -1.088 1.956
H -2.067 2.558 0.846
C 1.796 -2.116 0.059
C -1.861 2.191 -0.152
H -3.143 3.610 -1.022

**CC(C)(C)[C@H]1CN1, C6H13N**

Vibrational wavenumbers, cm⁻¹: 87, 212, 236, 258, 271, 299, 325, 358, 388, 486, 516, 710, 848, 887, 911, 942, 952, 958, 963, 983, 1039, 1056, 1120, 1132, 1177, 1245, 1265, 1272, 1285, 1323, 1396, 1398, 1418, 1445, 1486, 1492, 1497, 1508, 1512, 1524, 1532, 3022, 3025, 3034, 3096, 3100, 3103, 3107, 3112, 3114, 3123, 3134, 3224, 3527
Zero-point energy: 115.0 kcal/mol
Entropy at 298.15 K (vibrations below 60 cm^-1 counted as 60): 360.1 J/(mol K)
Rotational constants (GHz): 3.828, 2.066, 1.951

20
CC(C)(C)[C@H]1CN1 C6H13N
H 2.191 -1.199 -1.802
C -1.494 -0.329 -0.413
H 1.819 1.092 -1.977
H 0.402 1.844 1.484
H -1.347 1.601 1.519
C 0.997 0.040 -0.425
C 1.196 -0.826 -1.605
H -1.559 0.256 -1.329
H -1.460 -1.387 -0.674
H 0.046 -1.885 1.257
H 1.892 0.256 0.153
C -0.457 1.518 0.894
C -0.273 0.083 0.403
H -2.399 -0.163 0.172
C -0.102 -0.858 1.593
H -0.986 -0.832 2.230
H 0.391 -1.455 -1.953
H 0.759 -0.571 2.200
N 0.948 0.619 -1.773
H -0.566 2.194 0.046